# Enthalpies of isomers (calculated, isolated molecules, 298.15 K, ±0.3 kcal/mol)

## C3H4N4O2S

isomer,ΔH relative to the lowest isomer listed (kcal/mol)
O/N=C(\NO)c1cnsn1,0.0
O/N=C(/NO)c1cnsn1,2.9

## C16H26N4O

isomer,ΔH relative to the lowest isomer listed (kcal/mol)
CNc1nccnc1CO[C@@H]1CCCC[C@H]2CCNC[C@H]21,0.0
CNc1nccnc1CO[C@@H]1CCCC[C@H]2CCNC[C@@H]21,0.5
CNc1nccnc1CO[C@@H]1CCCC[C@@H]2CCNC[C@H]21,1.6
CNc1nccnc1CO[C@@H]1CCCC[C@@H]2CCNC[C@@H]21,3.7

## C18H33NO3Si

isomer,ΔH relative to the lowest isomer listed (kcal/mol)
COC(=O)[C@@H](C1CCC1)[C@H](C#N)CCOC(C)(C)C[Si](C)(C)C,0.0
COC(=O)[C@@H](C1CCC1)[C@@H](C#N)CCOC(C)(C)C[Si](C)(C)C,2.3

## C9H7N3O4

isomer,ΔH relative to the lowest isomer listed (kcal/mol)
O=[N+]([O-])/C=C/C=N/c1ccc([N+](=O)[O-])cc1,0.0
O=[N+]([O-])/C=C\C=N\c1ccc([N+](=O)[O-])cc1,1.7
O=[N+]([O-])/C=C/C=N\c1ccc([N+](=O)[O-])cc1,2.7
O=[N+]([O-])/C=C\C=N/c1ccc([N+](=O)[O-])cc1,5.1

## C9H14O

isomer,ΔH relative to the lowest isomer listed (kcal/mol)
O[C@@H](/C=C/C1CC1)C1CC1,0.0
O[C@@H](/C=C\C1CC1)C1CC1,0.5

## C15H29N5O3

isomer,ΔH relative to the lowest isomer listed (kcal/mol)
CN1C[C@@](/C=N\O)(/C=N/O)[C@H]2N[C@@H](C(C)(C)CCN)CC[C@@]21O,0.0
CN1CC(/C=N\O)(/C=N\O)[C@@H]2N[C@H](C(C)(C)CCN)CC[C@]21O,3.6
CN1C[C@@](/C=N\O)(/C=N/O)[C@@H]2N[C@H](C(C)(C)CCN)CC[C@]21O,3.7
CN1CC(/C=N\O)(/C=N\O)[C@@H]2N[C@@H](C(C)(C)CCN)CC[C@@]21O,4.6